## Geometry of FC(F)(F)O[C@H]1[C@H]2C=CC=C[C@H]21, C8H7F3O, computed (gas phase, Å, at the energy minimum)

19
FC(F)(F)O[C@H]1[C@H]2C=CC=C[C@H]21
F 1.79 1.98 -0.12
C 0.92 2.10 0.89
F 0.25 3.23 0.74
F 1.66 2.20 2.01
O 0.04 1.10 0.95
C 0.61 -0.18 1.07
C -0.29 -1.33 0.79
C -1.64 -1.09 0.26
C -1.85 -0.48 -0.92
C -0.76 -0.16 -1.81
C 0.52 -0.47 -1.49
C 0.89 -0.99 -0.17
H 1.30 -0.27 1.89
H -0.17 -2.17 1.45
H -2.48 -1.45 0.85
H -2.87 -0.31 -1.26
H -0.98 0.24 -2.79
H 1.31 -0.35 -2.22
H 1.77 -1.60 -0.12

Rotational constants (GHz): 1.778, 0.712, 0.685